## Torsional profiles of CC(=O)C=N, computed (isolated molecules, the rest relaxed at each angle, atoms numbered as in the SMILES, hydrogens last, machine-learned potential, ±0.004 eV)

C1-C2-C4-N5 angle (degrees)	energy (eV)
-120	0.164
-60	0.171
0	0.037
60	0.171
120	0.164
180	0.000